## Torsional energies (calculated, isolated molecules, the rest relaxed at each angle, atoms numbered as in the SMILES, hydrogens last, machine-learned potential, ±0.004 eV)

### CC#C/C=C/O

C4-C5-O6-H12 angle (degrees)  energy (eV)
0                             0.000
30                            0.054
60                            0.160
90                            0.201
120                           0.144
150                           0.068
180                           0.039
210                           0.068
240                           0.144
270                           0.201
300                           0.160
330                           0.054

### CN(C)CC#CC(N)=O

C1-N2-C4-C5 angle (degrees)  energy (eV)
0                            0.270
30                           0.134
60                           0.000
90                           0.096
120                          0.196
150                          0.086
180                          0.033
210                          0.086
240                          0.196
270                          0.096
300                          0.000
330                          0.134

### CC/C=C/Cl

C1-C2-C3-C4 angle (degrees)  energy (eV)
0                            0.008
30                           0.057
60                           0.099
90                           0.038
120                          0.000
150                          0.044
180                          0.096
210                          0.044
240                          0.000
270                          0.038
300                          0.099
330                          0.057

### C=C[C@@H](F)C=O

C2-C3-C5-O6 angle (degrees)  energy (eV)
0                            0.111
30                           0.040
60                           0.005
90                           0.006
120                          0.061
150                          0.152
180                          0.201
210                          0.134
240                          0.092
270                          0.148
300                          0.230
330                          0.204